## Bond dissociation enthalpy by substituent (computed, gas phase, 298.15 K, from a machine-learned potential, ±2 kJ/mol)

substituent,molecule,product,bond dissociation enthalpy (kJ/mol)
phenyl,COC(=O)C(C)(C)Cc1ccccc1,COC(=O)[C](C)C + [CH2]c1ccccc1,286
dimethylamino,COC(=O)C(C)(C)CN(C)C,COC(=O)[C](C)C + [CH2]N(C)C,295
methylthio,COC(=O)C(C)(C)CSC,COC(=O)[C](C)C + [CH2]SC,301
formyl,COC(=O)C(C)(C)CC=O,COC(=O)[C](C)C + [CH2]C=O,306
amino,COC(=O)C(C)(C)CN,COC(=O)[C](C)C + [CH2]N,308
acetyl,COC(=O)C(C)(C)CC(C)=O,COC(=O)[C](C)C + [CH2]C(C)=O,313
tert-butyl,COC(=O)C(C)(C)CC(C)(C)C,COC(=O)[C](C)C + [CH2]C(C)(C)C,319
carboxy,COC(=O)C(C)(C)CC(=O)O,COC(=O)[C](C)C + [CH2]C(=O)O,320
methoxy,COCC(C)(C)C(=O)OC,[CH2]OC + COC(=O)[C](C)C,323
aminomethyl,COC(=O)C(C)(C)CCN,COC(=O)[C](C)C + [CH2]CN,337
trifluoromethyl,COC(=O)C(C)(C)CC(F)(F)F,COC(=O)[C](C)C + [CH2]C(F)(F)F,340
fluoro,COC(=O)C(C)(C)CF,COC(=O)[C](C)C + [CH2]F,342

substituent,molecule,product,bond dissociation enthalpy (kJ/mol)
formyl,CC(C)(C=O)CCN,C[C](C)C=O + [CH2]CN,317
ethynyl,C#CC(C)(C)CCN,C#C[C](C)C + [CH2]CN,318
acetyl,CC(=O)C(C)(C)CCN,C[C](C)C(C)=O + [CH2]CN,329
amino,CC(C)(N)CCN,C[C](C)N + [CH2]CN,343
tert-butyl,CC(C)(C)C(C)(C)CCN,C[C](C)C(C)(C)C + [CH2]CN,344
nitro,CC(C)(CCN)[N+](=O)[O-],C[C](C)[N+](=O)[O-] + [CH2]CN,352
acetamido,CC(=O)NC(C)(C)CCN,C[C](C)NC(C)=O + [CH2]CN,354
methoxy,COC(C)(C)CCN,CO[C](C)C + [CH2]CN,356
ethyl,CCC(C)(C)CCN,CC[C](C)C + [CH2]CN,357
aminomethyl,CC(C)(CN)CCN,C[C](C)CN + [CH2]CN,363
chloro,CC(C)(Cl)CCN,C[C](C)Cl + [CH2]CN,363
hydroxymethyl,CC(C)(CO)CCN,C[C](C)CO + [CH2]CN,376

substituent,molecule,product,bond dissociation enthalpy (kJ/mol)
dimethylamino,CC(CCN(C)C)N=[N+]=[N-],[CH2]C(C)N=[N+]=[N-] + [CH2]N(C)C,349
amino,CC(CCN)N=[N+]=[N-],[CH2]C(C)N=[N+]=[N-] + [CH2]N,351
cyano,CC(CCC#N)N=[N+]=[N-],[CH2]C(C)N=[N+]=[N-] + [CH2]C#N,356
cyclopropyl,CC(CCC1CC1)N=[N+]=[N-],[CH2]C(C)N=[N+]=[N-] + [CH2]C1CC1,368
methoxy,COCCC(C)N=[N+]=[N-],[CH2]OC + [CH2]C(C)N=[N+]=[N-],369
carboxy,CC(CCC(=O)O)N=[N+]=[N-],[CH2]C(C)N=[N+]=[N-] + [CH2]C(=O)O,369
ethyl,CCCCC(C)N=[N+]=[N-],[CH2]CC + [CH2]C(C)N=[N+]=[N-],378
H,CCC(C)N=[N+]=[N-],[CH3] + [CH2]C(C)N=[N+]=[N-],381